Acidities, calculated (gas phase, 298.15 K, ±0.6 kcal/mol)

CN(C)c1ccc2nc(C(F)(F)F)[nH]c2c1

| ion formed | atom | deprotonation enthalpy (kcal/mol) |
| --- | --- | --- |
| CN(C)c1ccc2nc(C(F)(F)F)[n-]c2c1 | N | 331.3 |

O=C(C=CC(O)c1ccc(Cl)cc1)C1CC1

| ion formed | atom | deprotonation enthalpy (kcal/mol) |
| --- | --- | --- |
| O=C(C=CC([O-])c1ccc(Cl)cc1)C1CC1 | O | 352.3 |
| O=C(C=CC(O)c1ccc(Cl)cc1)[C-]1CC1 | C | 357.5 |

CN(C)CC(N)C#N

| ion formed | atom | deprotonation enthalpy (kcal/mol) |
| --- | --- | --- |
| CN(C)C[C-](N)C#N | C | 371.4 |
| CN(C)CC([NH-])C#N | N | 377.1 |